Geometry and vibrations (calculated, gas phase, Å, at the energy minimum)

**N#CCC(C=O)C=O, C5H5NO2**

13
N#CCC(C=O)C=O C5H5NO2
H -1.1721 -1.0189 0.7324
N -0.8234 -2.1097 -2.2105
C 1.4619 -0.3974 0.1709
C -1.0334 -0.4582 -0.1911
C 0.0454 1.4884 0.9735
H 0.3702 0.9342 -1.0507
H -1.9141 0.1681 -0.3146
C 0.2142 0.4260 -0.0914
O -0.9738 1.6226 1.6029
H 0.9128 2.1429 1.1358
H 1.6571 -1.2074 -0.5507
C -0.9397 -1.3892 -1.3142
O 2.1949 -0.2013 1.1078

Frequencies (harmonic, cm-1): 44, 70, 96, 134, 229, 269, 338, 361, 506, 624, 657, 800, 876, 898, 964, 1060, 1080, 1120, 1216, 1275, 1321, 1368, 1417, 1427, 1477, 1771, 1783, 2300, 2967, 3002, 3020, 3081, 3131
Zero-point energy: 58.2 kcal/mol
Entropy at 298.15 K (vibrations below 60 cm^-1 counted as 60): 384.7 J/(mol K)
Rotational constants (GHz): 3.010, 1.489, 1.053

**C=CCCC(=O)O[C@H](C)Cc1ccco1, C12H16O3**

31
C=CCCC(=O)O[C@H](C)Cc1ccco1 C12H16O3
H 3.7311 1.5591 1.4181
C 3.1771 0.7421 0.9917
C 3.3324 0.2309 -0.2522
C -1.3607 -3.0418 -0.2351
H -1.9426 3.0886 0.7956
C 0.4896 2.4008 -1.2188
C -0.4419 -1.8388 -0.2243
H -3.0341 0.8956 0.9926
C -2.5552 1.1742 0.0538
C -1.9665 -0.0593 -0.5761
H -1.7158 -3.2523 0.7739
C -0.7906 2.6484 -0.9474
C 0.7437 -2.0437 0.7064
H -3.3108 1.5578 -0.6286
H 0.9314 2.7000 -2.1584
O 2.4635 -0.7965 -0.4589
H 0.3741 -2.1575 1.7258
H 1.7311 0.0859 2.5968
C 2.1321 -0.0239 1.6046
H 3.9798 0.4709 -1.0746
H -0.7341 1.8228 1.0127
O -2.1775 -0.4394 -1.6990
H -2.2125 -2.8636 -0.8855
H 1.1254 1.8902 -0.5067
H -1.4069 3.1490 -1.6873
H -0.1026 -1.6079 -1.2337
H -0.8222 -3.9151 -0.6018
C 1.7382 -0.9427 0.6871
C -1.4703 2.2279 0.3182
O -1.1390 -0.6831 0.2840
H 1.2337 -2.9788 0.4271

Frequencies (harmonic, cm-1): 25, 46, 50, 74, 80, 91, 108, 131, 174, 222, 233, 250, 312, 338, 349, 423, 429, 462, 481, 610, 611, 649, 661, 720, 744, 756, 815, 836, 864, 877, 888, 900, 918, 940, 950, 956, 984, 1003, 1022, 1027, 1041, 1070, 1103, 1119, 1131, 1161, 1181, 1217, 1233, 1245, 1246, 1286, 1295, 1324, 1328, 1354, 1372, 1397, 1399, 1416, 1426, 1459, 1466, 1480, 1495, 1495, 1513, 1552, 1647, 1695, 1794, 3042, 3043, 3048, 3066, 3085, 3096, 3105, 3122, 3129, 3140, 3148, 3150, 3237, 3256, 3267, 3292
Zero-point energy: 163.2 kcal/mol
Entropy at 298.15 K (vibrations below 60 cm^-1 counted as 60): 523.8 J/(mol K)
Rotational constants (GHz): 0.732, 0.522, 0.362

**O=C(N[C@H]1Cc2ccccc2CN1)[C@@]12CCC[C@@H]1N2, C15H19N3O**

38
O=C(N[C@H]1Cc2ccccc2CN1)[C@@]12CCC[C@@H]1N2 C15H19N3O
C 2.3854 0.3539 -5.1902
H -3.7451 1.1995 3.3602
N 1.9680 -0.4657 -0.3607
H 1.9363 0.5193 -0.1182
H -0.4422 -1.7544 1.0647
H -1.9151 -0.0942 5.4193
O 0.1302 1.3185 1.0896
C 2.9433 -0.0512 -3.9868
C -0.8826 0.9339 3.8077
C -2.1071 0.7101 4.7085
H -0.3121 0.9049 -1.2808
C 0.7864 0.0564 -2.9134
C 0.6010 -0.9017 -0.6035
H 2.9969 -1.7420 -1.6296
C -2.5407 -0.3756 2.6027
C -3.2417 0.3131 3.7497
H -0.8321 0.6589 -4.1818
C 2.7828 -0.6716 -1.5488
H -1.0357 -0.5492 -1.9629
H -2.3544 1.5906 5.2967
H 3.0087 0.4718 -6.0654
C -0.0874 -0.0812 -1.6914
H 0.0605 0.7458 4.3207
C 1.0185 0.6109 -5.2616
H -3.9963 -0.3147 4.2238
H -0.8504 1.9509 3.4185
H 0.5718 0.9264 -6.1939
H -1.4844 -1.5612 3.9190
C -0.3093 0.2137 1.3839
H 0.6564 -1.9438 -0.9275
H 4.0064 -0.2511 -3.9258
C -1.1012 0.0032 2.6383
C 2.1562 -0.2009 -2.8437
H -3.0557 -0.5409 1.6667
C 0.2314 0.4609 -4.1296
N -0.1686 -0.8911 0.6226
N -1.5187 -1.3783 2.9225
H 3.7407 -0.1737 -1.3994

Frequencies (harmonic, cm-1): 29, 35, 43, 96, 119, 149, 164, 167, 237, 243, 262, 285, 302, 337, 404, 434, 443, 444, 488, 502, 524, 537, 593, 615, 644, 650, 691, 718, 750, 754, 757, 821, 833, 851, 867, 880, 886, 902, 909, 925, 939, 950, 975, 984, 998, 1009, 1036, 1056, 1060, 1080, 1100, 1118, 1129, 1136, 1158, 1162, 1173, 1188, 1201, 1215, 1219, 1225, 1233, 1262, 1273, 1297, 1306, 1318, 1325, 1338, 1345, 1350, 1368, 1371, 1382, 1407, 1436, 1480, 1486, 1489, 1493, 1500, 1502, 1521, 1530, 1570, 1630, 1654, 1728, 3012, 3040, 3043, 3049, 3055, 3064, 3085, 3089, 3095, 3108, 3121, 3162, 3167, 3178, 3188, 3204, 3501, 3510, 3597
Zero-point energy: 204.8 kcal/mol
Entropy at 298.15 K (vibrations below 60 cm^-1 counted as 60): 525.3 J/(mol K)
Rotational constants (GHz): 1.275, 0.158, 0.152

**CO[C@H](OC(=O)c1ccc(/C=N\c2ccnnc2)cn1)C(C)=O, C15H14N4O4**

37
CO[C@H](OC(=O)c1ccc(/C=N\c2ccnnc2)cn1)C(C)=O C15H14N4O4
C -0.8109 1.6212 -0.5008
H -2.2074 5.7046 0.5572
N 1.7784 -4.0414 3.8699
H -5.0659 1.4317 -1.6553
H 3.6407 -3.5622 4.5416
O -1.2766 1.9702 -1.7042
N 3.2323 -3.6369 -0.0122
O -1.1133 2.1626 0.5326
H 0.7570 -4.3106 0.7901
H -3.6055 5.1975 -0.4292
C -4.0917 1.6411 -2.0836
C 3.6102 -3.5417 2.3867
C 1.8875 -1.6218 -0.6213
C -2.7009 4.8646 0.0795
C 1.6404 -0.9902 0.5996
H -3.5078 0.7230 -2.1381
N 0.3748 -0.1091 -1.7399
C 1.2366 -1.1211 -1.7539
N 0.9833 -4.2585 2.8209
H -4.2124 2.0515 -3.0887
C 2.8095 -2.7551 -0.8309
H 3.1774 -2.8500 -1.8505
C 0.1478 0.4707 -0.5601
O -3.4695 2.5925 -1.2301
H -2.9964 4.1172 0.8118
H 1.4231 -1.5728 -2.7217
C 1.4564 -4.1105 1.5914
H 0.5300 0.6051 1.5406
H -2.3043 3.3013 -2.7580
C 0.7570 0.0754 0.6282
C -1.7610 4.2482 -0.9089
O -0.6707 4.6912 -1.1775
C 2.7730 -3.7219 1.3035
H 4.6489 -3.2740 2.2587
C 3.0480 -3.7062 3.6488
H 2.1329 -1.3089 1.5051
C -2.2510 3.0233 -1.7015

Frequencies (harmonic, cm-1): 10, 22, 33, 46, 59, 64, 81, 87, 104, 124, 141, 157, 168, 190, 201, 213, 253, 299, 311, 335, 370, 384, 407, 427, 460, 470, 492, 502, 528, 574, 591, 599, 641, 654, 672, 715, 746, 771, 800, 808, 820, 856, 882, 889, 904, 935, 945, 958, 980, 991, 1008, 1014, 1015, 1041, 1047, 1065, 1071, 1105, 1124, 1152, 1167, 1179, 1189, 1213, 1244, 1248, 1259, 1286, 1310, 1328, 1341, 1382, 1383, 1390, 1399, 1408, 1452, 1467, 1477, 1479, 1485, 1501, 1518, 1519, 1582, 1608, 1614, 1638, 1700, 1780, 1790, 3025, 3042, 3057, 3102, 3114, 3136, 3160, 3163, 3174, 3183, 3191, 3210, 3217, 3230
Zero-point energy: 175.3 kcal/mol
Entropy at 298.15 K (vibrations below 60 cm^-1 counted as 60): 638.5 J/(mol K)
Rotational constants (GHz): 0.605, 0.103, 0.099